**Bonds broken and formed (computed, gas phase, 298.15 K, bond dissociation enthalpies in kcal/mol, ±0.5 kcal/mol)**

CC(C)(C)C=CP + hydrogen chloride (Cl) → CC(C)(C=CP)CCl + hydrogen ([H][H]): ΔH 15.7 kcal/mol
  broken: C-H in CC(C)(C)C=CP 102.7, Cl-H in hydrogen chloride (Cl) 103.0
  formed: C-Cl in CC(C)(C=CP)CCl 85.9, H-H in hydrogen ([H][H]) 104.1